Proton affinities (calculated, isolated molecules, 298.15 K, machine-learned potential, ±2 kJ/mol)

COC(=O)CC(OC)OC

{"ion_formed": "COC(=[OH+])CC(OC)OC", "atom": "O", "proton_affinity_kj_per_mol": 889.7}
{"ion_formed": "COC(=O)CC(OC)[OH+]C", "atom": "O", "proton_affinity_kj_per_mol": 879.8}

COC(C#N)(CC(F)(F)F)OC

{"ion_formed": "COC(C#[NH+])(CC(F)(F)F)OC", "atom": "N", "proton_affinity_kj_per_mol": 780.3}
{"ion_formed": "COC(C#N)(CC(F)(F)F)[OH+]C", "atom": "O", "proton_affinity_kj_per_mol": 761.1}

COC(C#N)(Cc1ccc(C(F)(F)F)cc1)OC

{"ion_formed": "COC(C#[NH+])(Cc1ccc(C(F)(F)F)cc1)OC", "atom": "N", "proton_affinity_kj_per_mol": 793.6}
{"ion_formed": "COC(C#N)(Cc1ccc(C(F)(F)F)cc1)[OH+]C", "atom": "O", "proton_affinity_kj_per_mol": 784.9}

COC(C#N)(Cc1ccc(Cl)cc1)OC

{"ion_formed": "COC(C#[NH+])(Cc1ccc(Cl)cc1)OC", "atom": "N", "proton_affinity_kj_per_mol": 801.1}
{"ion_formed": "COC(C#N)(Cc1ccc(Cl)cc1)[OH+]C", "atom": "O", "proton_affinity_kj_per_mol": 795.8}

COC(C)(CCO)OC

{"ion_formed": "COC(C)(CCO)[OH+]C", "atom": "O", "proton_affinity_kj_per_mol": 894.9}

COC(C)(CF)OC

{"ion_formed": "COC(C)(CF)[OH+]C", "atom": "O", "proton_affinity_kj_per_mol": 833.6}